Computed forces (±0.009 eV/Å), one bond to hydrogen stretched or pressed. Atoms in the order of the SMILES, hydrogens last

| molecule | bond | relaxed length (Å) | length (Å) | force on H, away from its neighbour (eV/Å) | energy above the relaxed shape (eV) |
| --- | --- | --- | --- | --- | --- |
| C=CCC/C(O)=C/Cl | C1–H9 | 1.082 | 1.191 | -2.789 | 0.169 |